# Enthalpies of isomers, calculated (isolated molecules, 298.15 K, ±0.3 kcal/mol)

## C17H13N

isomer,relative enthalpy (kcal/mol)
C(=C\c1ccc2ncccc2c1)/c1ccccc1,0.0
C(=C/c1ccc2ncccc2c1)/c1ccccc1,3.2

## C13H14N6O4S

isomer,relative enthalpy (kcal/mol)
CC(=O)O/N=C/ON[C@H]1Cc2cncc(Cc3nc(N)ns3)c2O1,0.0
CC(=O)O/N=C\ON[C@H]1Cc2cncc(Cc3nc(N)ns3)c2O1,1.4

## C3H6BNO3

isomer,relative enthalpy (kcal/mol)
CC(=O)/N=C/B(O)O,0.0
CC(=O)/N=C\B(O)O,0.5

## C6H12FNOSi

isomer,relative enthalpy (kcal/mol)
C[Si](C)(C)/C=N\C(=O)CF,0.0
C[Si](C)(C)/C=N/C(=O)CF,0.4

## C12H19N3O3S

isomer,relative enthalpy (kcal/mol)
O=C(NC1OCCO1)[C@H]1CN[C@]23CCN[C@@H]2CS[C@H]13,0.0
O=C(NC1OCCO1)[C@H]1CN[C@@]23CCN[C@@H]2CS[C@H]13,6.6
O=C(NC1OCCO1)[C@H]1CN[C@]23CCN[C@H]2CS[C@@H]13,7.4

## C6H8N2O

isomer,relative enthalpy (kcal/mol)
N[N@]1C[C@H]1c1ccco1,0.0
N[N@]1C[C@@H]1c1ccco1,1.1

## C17H22FN2O3P

isomer,relative enthalpy (kcal/mol)
CP(C)c1cc(/C=C\F)cc(C(=O)N[C@H]2CCC[C@@H]([N+](=O)[O-])C2)c1,0.0
CP(C)c1cc(/C=C/F)cc(C(=O)N[C@H]2CCC[C@@H]([N+](=O)[O-])C2)c1,1.0
CP(C)c1cc(/C=C\F)cc(C(=O)N[C@H]2CCC[C@H]([N+](=O)[O-])C2)c1,1.0
CP(C)c1cc(/C=C/F)cc(C(=O)N[C@H]2CCC[C@H]([N+](=O)[O-])C2)c1,1.7

## C16H30N2O4

isomer,relative enthalpy (kcal/mol)
CN(C)C(=O)OC[C@H]1[C@H](O)CCCN1COC1CCCCC1,0.0
CN(C)C(=O)OC[C@H]1[C@@H](O)CCCN1COC1CCCCC1,2.2